# Isomers (computed, isolated molecules, 298.15 K)

## C5H11FN2O (±0.19 kcal/mol)

| isomer | enthalpy above the lowest of these (kcal/mol) |
| --- | --- |
| NC[C@H]1COCN[C@H]1F | 0.5 |
| NC[C@H]1COCN[C@@H]1F | 0.0 |

## C9H17NS (±0.2 kcal/mol)

| isomer | enthalpy above the lowest of these (kcal/mol) |
| --- | --- |
| C1CC[C@H]2CCCS[C@@H]2NC1 | 1.1 |
| C1CC[C@H]2CCCS[C@H]2NC1 | 0.0 |

## C7H7NO3S (±0.2 kcal/mol)

| isomer | enthalpy above the lowest of these (kcal/mol) |
| --- | --- |
| C=C/C=C(\C(=O)C#N)S(C)(=O)=O | 1.0 |
| C=C/C=C(/C(=O)C#N)S(C)(=O)=O | 0.0 |

## C11H11N3O (±0.7 kcal/mol)

| isomer | enthalpy above the lowest of these (kcal/mol) |
| --- | --- |
| NNc1ccnc(Oc2ccccc2)c1 | 5.2 |
| COc1ccc(/C=N/c2cc[nH]c2)cn1 | 0.0 |

## C9H13NO3 (±0.2 kcal/mol)

| isomer | enthalpy above the lowest of these (kcal/mol) |
| --- | --- |
| CC(=O)N[C@H]1CCC=C[C@@H]1C(=O)O | 1.0 |
| CC(=O)N[C@H]1CCC=C[C@H]1C(=O)O | 0.0 |

## C6H14BNO4 (±0.2 kcal/mol)

| isomer | enthalpy above the lowest of these (kcal/mol) |
| --- | --- |
| CO[C@]1(B(O)O)CCC[C@H](O)N1 | 4.1 |
| CO[C@]1(B(O)O)CCC[C@@H](O)N1 | 0.0 |

## C9H13BrN6O2S (±0.3 kcal/mol)

| isomer | enthalpy above the lowest of these (kcal/mol) |
| --- | --- |
| CS[C@H]1NCC[C@]1(Br)N(C)c1ncnc([N+](=O)[O-])n1 | 5.6 |
| CS[C@H]1NCC[C@@]1(Br)N(C)c1ncnc([N+](=O)[O-])n1 | 0.0 |

## C2H7NS (±0.2 kcal/mol)

| isomer | enthalpy above the lowest of these (kcal/mol) |
| --- | --- |
| CNCS | 9.1 |
| CSCN | 4.6 |
| NCCS | 3.5 |
| C[C@H](N)S | 0.0 |